## Tautomeric equilibria, calculated (gas phase, 298.15 K, ±0.5 kcal/mol)

tautomer A: tautomer B, ΔH (A to B) (kcal/mol), ΔG (A to B) (kcal/mol)
Nc1ccc(C(F)(F)F)o1: N=C1CC=C(C(F)(F)F)O1, 5.4, 5.7